**Conformers of C[C@@H](c1ccc(C(F)(F)F)nc1)[C@]1(NO)CCN[C@H](CCO)C1, calculated (gas phase, atoms numbered as in the SMILES, hydrogens last, machine-learned potential, ±0.1 kcal/mol)**

conformer	shape	ΔE (kcal/mol)
1	C1-C2-C3-C4 50°; C5-C6-C7-F8 120°; C1-C2-C13-N14 -78°; C2-C13-N14-O15 58°; C13-N14-O15-H32 127°; C2 on C13 equatorial; N14 on C13 axial; C20 on C19 equatorial; hydrogen bond O22-H···N18 1.98 Å	0.00
2	C1-C2-C3-C4 -139°; C5-C6-C7-F8 -122°; C1-C2-C13-N14 48°; C2-C13-N14-O15 49°; C13-N14-O15-H32 127°; C2 on C13 equatorial; N14 on C13 axial; C20 on C19 equatorial; hydrogen bond O22-H···N18 1.99 Å	0.51
3	C1-C2-C3-C4 -141°; C5-C6-C7-F8 118°; C1-C2-C13-N14 -68°; C2-C13-N14-O15 -94°; C13-N14-O15-H32 120°; C2 on C13 equatorial; N14 on C13 axial; C20 on C19 equatorial; hydrogen bond O22-H···N18 1.99 Å	1.35
4	C1-C2-C3-C4 51°; C5-C6-C7-F8 119°; C1-C2-C13-N14 -77°; C2-C13-N14-O15 58°; C13-N14-O15-H32 128°; C2 on C13 equatorial; N14 on C13 axial; C20 on C19 equatorial	3.51
5	C1-C2-C3-C4 -126°; C5-C6-C7-F8 -121°; C1-C2-C13-N14 -169°; C2-C13-N14-O15 -68°; C13-N14-O15-H32 130°; C2 on C13 equatorial; N14 on C13 axial; C20 on C19 equatorial	3.96